Calculated geometry (gas phase, Å, at the energy minimum)

COC(=O)CN(c1cccc(N)c1/C=N\O)C(F)F, C11H13F2N3O3

Rotational constants (GHz): 0.462, 0.284, 0.246

32
COC(=O)CN(c1cccc(N)c1/C=N\O)C(F)F
H 1.8758 -3.3540 1.6217
H -2.7839 0.1754 -0.0529
O 3.2488 1.3573 1.7442
H -3.4867 -0.4528 -4.3210
C 1.2464 -0.1694 0.6371
H -1.8610 -1.0928 -3.9474
H 0.0011 1.9347 1.9980
C -0.9152 1.9341 1.4147
H -2.0486 0.6010 -4.4313
C 1.3055 -2.4702 1.3671
H -0.5799 -3.4047 1.7226
N 2.7842 1.7865 0.4781
N -0.8542 0.9865 0.3844
C -2.5140 -0.2257 -3.9015
H -2.5141 1.8491 -0.4997
H 1.4325 1.3671 -0.9076
O -2.7594 0.1364 -2.5364
C -2.0365 0.8719 -0.4374
C -0.0764 -2.4994 1.4141
F -1.1418 3.1690 0.9070
C 1.9910 -1.3101 0.9852
C -0.8218 -1.3672 1.0984
C -1.6598 0.4605 -1.8443
H -1.8984 -1.3777 1.1797
F -1.9659 1.7115 2.2747
H 3.8169 -0.4615 1.1065
N 3.3690 -1.3289 0.8512
H 3.8068 -2.1255 1.2824
C 1.8472 1.0370 0.0371
H 3.8902 2.0389 1.9583
O -0.5457 0.4385 -2.2934
C -0.1522 -0.2157 0.7107

COC(=O)CNC(=O)COc1cc(Cl)no1, C8H9ClN2O5

Rotational constants (GHz): 0.580, 0.257, 0.196

25
COC(=O)CNC(=O)COc1cc(Cl)no1
C 0.9682 -3.0623 2.1585
C 2.8332 0.3498 0.0731
C -1.8088 1.1547 -0.8597
C 1.1828 -1.7371 2.6027
H -0.5912 0.1622 -2.2999
Cl 0.2199 -4.3104 3.0397
H 0.2699 0.7051 0.3438
N 0.5349 0.7407 -0.6272
C -4.0922 1.5500 -1.0962
H 3.4113 1.2554 0.2307
O 2.2517 0.0502 1.3493
O -1.9294 1.1022 0.3386
O -2.8082 1.3703 -1.7121
H -0.2985 1.8833 -2.1761
H -4.3534 0.6721 -0.5125
H -4.7870 1.6912 -1.9148
H -4.0756 2.4215 -0.4480
O 2.1819 0.7053 -2.1782
C -0.5030 0.9862 -1.5908
C 1.8051 -1.1875 1.5285
H 0.9242 -1.2860 3.5400
H 3.4920 -0.4486 -0.2564
N 1.4046 -3.3048 0.9501
C 1.8136 0.6079 -1.0217
O 1.9539 -2.0711 0.5387